**Reaction energies, calculated (isolated molecules, 298.15 K, from a machine-learned potential, ±0.6 kcal/mol)**

reaction: type; ΔH (kcal/mol)
CC1CCC(S)C1 + formic acid, O=CO → O=C(O)C1CCC(S)C1 + methane, C: reverse of the exchange of groups with methane; -9.6
O=C(O)C1CC([SiH3])CC1Cl + hydrogen chloride, Cl → O=C(O)C1CCC([SiH3])C1 + chlorine, ClCl: reverse of the chlorination of a saturated carbon; 30.7
cyclopentane, C1CCCC1 + carbon dioxide, O=C=O → carboxycyclopentane, O=C(O)C1CCCC1: reverse of the loss of carbon dioxide; 4.7